Geometry (computed, isolated molecules, Å, at the energy minimum):

23
C7H12BrNO2
Br -2.136 0.269 -2.490
N -1.130 -1.349 0.106
C -0.657 -0.989 1.326
H -0.608 -2.193 -1.710
H -2.114 -1.515 -0.002
C -0.308 -0.075 -1.865
H -0.369 1.247 -0.156
H 0.732 -1.552 -0.747
H 1.852 1.438 1.263
C -1.652 -1.039 2.456
H -1.337 -1.809 3.156
C -0.293 -1.372 -1.071
C 0.186 1.124 -1.085
H -2.666 -1.250 2.124
H 0.275 -0.206 -2.771
H 3.277 1.904 0.301
O 2.389 0.289 -1.443
H 1.784 2.886 0.257
C 1.674 1.019 -0.791
H 0.036 2.038 -1.666
O 0.506 -0.656 1.502
H -1.632 -0.086 2.979
C 2.192 1.878 0.325

Structure: CC(=O)C[C@H](Br)CNC(C)=O

17
C5H10OS
H -1.664 1.807 -0.774
O 0.645 1.011 0.204
H 1.591 -0.254 1.535
C -0.597 0.930 0.854
H 2.270 -0.153 -0.112
S -1.201 -0.795 0.585
C 0.451 -1.347 0.050
C 0.505 -1.616 -1.444
H -0.247 -2.346 -1.738
H -0.457 1.060 1.931
H 0.709 -2.242 0.616
H 0.318 -0.695 -1.995
C 1.351 -0.186 0.469
H -2.504 1.901 0.783
C -1.534 1.966 0.294
H 1.487 -2.001 -1.724
H -1.123 2.960 0.465

Structure: C[C@H]1CO[C@@H](C)S1

16
C6H8O2
H 2.095 2.528 -0.914
C -1.124 -1.142 0.466
H 0.283 -1.937 -0.956
C -2.324 -1.815 -0.050
H 1.720 -0.055 -1.202
O -0.326 1.632 0.738
C 0.863 0.030 -0.547
C 0.700 1.323 0.162
C 0.057 -1.033 -0.402
H 1.695 3.130 0.712
H -1.249 -0.409 1.247
O -1.448 -2.493 0.840
H 2.778 1.729 0.492
C 1.892 2.243 0.119
H -3.287 -1.543 0.362
H -2.324 -2.188 -1.066

Structure: CC(=O)/C=C\[C@H]1CO1

28
C9H11F3N4O
H 1.497 -1.776 -0.985
N 0.937 0.838 3.347
C 0.813 -0.067 2.406
N -0.137 1.520 0.909
C 0.512 2.073 3.022
H -2.166 0.914 -0.300
C -0.334 2.076 -2.473
H -2.405 0.317 -1.945
H 0.603 2.844 3.771
C 0.412 -3.053 0.315
C -1.964 0.089 -0.976
H -2.440 -0.811 -0.592
C 1.076 -1.726 0.018
N -0.029 2.435 1.875
H 1.907 -1.609 0.710
O 1.572 0.945 -1.598
H -1.033 2.587 -1.812
F 1.283 -4.055 0.168
H -0.351 -0.980 -1.835
C -0.471 -0.160 -1.123
C 0.367 0.990 -1.713
H -0.907 1.652 -3.298
C 0.287 0.280 1.140
N 0.145 -0.628 0.117
F -0.058 -3.103 1.566
H 0.401 2.776 -2.856
H 1.101 -1.082 2.647
F -0.618 -3.286 -0.506

Structure: CC(=O)[C@H](C)N(CC(F)(F)F)c1cncnn1

34
C9H21NO2Si
C -0.273 -2.608 -0.536
H 2.813 3.000 1.097
H -0.786 2.512 1.053
O 1.048 -1.431 1.222
C 0.325 2.250 -1.963
N 1.251 -0.819 -0.971
C 2.321 3.218 0.148
H -0.315 1.427 -2.281
H 0.305 1.462 1.964
H 0.733 -1.844 3.159
H -4.098 -1.363 -0.287
H -0.398 -3.406 0.192
H 0.104 -3.046 -1.458
H 3.097 3.358 -0.606
H -0.287 3.151 -1.887
C 0.730 -1.572 -0.094
H -0.692 -2.116 2.131
C -1.615 -1.969 -0.834
H -1.477 -1.180 -1.581
H -2.313 -2.712 -1.236
H -0.792 0.764 0.776
H -3.158 0.122 -0.566
C -0.154 1.624 0.987
C 0.388 -2.223 2.202
C -3.326 -0.708 0.128
O -2.131 -1.420 0.361
C 2.137 0.253 -0.544
H 1.792 4.166 0.259
H 1.067 2.413 -2.746
H 2.677 0.023 0.380
H 0.669 -3.273 2.116
H -3.663 -0.315 1.082
H 2.875 0.414 -1.333
Si 1.146 1.845 -0.335

Structure: COCC/C(=N/C[Si](C)(C)C)OC

34
C9H21NO2Si
C 0.951 -1.481 0.007
H -2.851 -2.147 -1.087
H 1.778 -4.134 2.882
H 1.357 2.688 -2.291
H 0.427 4.604 0.042
H -2.218 -1.284 -2.492
O -0.796 -2.267 -1.346
C -2.111 -2.180 -1.884
H 1.523 -2.060 -0.715
H 0.282 -1.688 2.050
C 2.206 -3.134 3.008
H 1.992 1.606 -1.056
H -0.659 3.983 1.281
C 0.159 3.713 0.611
H -1.558 3.624 -2.240
C 1.101 1.856 -1.633
H 3.242 -3.225 3.321
H 0.004 0.575 1.225
Si -0.333 2.315 -0.527
C 0.879 -2.245 1.316
C -0.808 0.823 0.531
H 1.639 -2.606 3.781
H -1.665 1.113 1.145
N -1.221 -0.281 -0.318
H 0.854 0.999 -2.263
H -2.140 1.956 -2.165
H 0.395 -3.216 1.160
O 2.193 -2.421 1.793
H 1.467 -0.538 0.172
C -0.426 -1.241 -0.541
C -1.804 2.802 -1.565
H -2.639 3.120 -0.939
H -2.236 -3.072 -2.490
H 1.018 3.441 1.226

Structure: COCC/C(=N\C[Si](C)(C)C)OC